Computed vibrations (isolated molecules, harmonic)

COC(C[C@@H]1CO1)(OC)C(F)(F)F, C7H11F3O3

Harmonic vibrations (cm^-1): 58, 72, 89, 103, 122, 141, 171, 197, 212, 231, 273, 304, 332, 359, 374, 391, 418, 470, 546, 587, 671, 674, 770, 831, 868, 877, 956, 1027, 1043, 1087, 1104, 1148, 1152, 1162, 1185, 1187, 1193, 1203, 1217, 1223, 1233, 1246, 1253, 1290, 1350, 1402, 1456, 1473, 1482, 1483, 1507, 1513, 1520, 1525, 1538, 3038, 3050, 3071, 3111, 3116, 3128, 3129, 3155, 3158, 3162, 3212
Zero-point energy: 488 kJ/mol
Entropy at 298.15 K (vibrations below 60 cm^-1 counted as 60): 482.7 J/(mol K)
Rotational constants (GHz): 1.060, 0.675, 0.570

COC(C[C@@H]1CO1)(OC)N(C)C, C8H17NO3

Harmonic vibrations (cm^-1): 72, 73, 85, 107, 127, 132, 169, 189, 216, 236, 251, 262, 277, 342, 354, 391, 395, 408, 454, 507, 562, 672, 756, 833, 857, 876, 944, 992, 1010, 1064, 1078, 1096, 1106, 1128, 1131, 1159, 1167, 1180, 1186, 1189, 1191, 1195, 1223, 1237, 1260, 1287, 1290, 1340, 1352, 1438, 1455, 1464, 1471, 1478, 1490, 1492, 1498, 1509, 1511, 1515, 1521, 1528, 1532, 1536, 2964, 2982, 3026, 3043, 3070, 3076, 3078, 3098, 3105, 3115, 3116, 3136, 3138, 3145, 3146, 3168, 3200
Zero-point energy: 667 kJ/mol
Entropy at 298.15 K (vibrations below 60 cm^-1 counted as 60): 487.0 J/(mol K)
Rotational constants (GHz): 1.273, 0.740, 0.614

COC(C[C@@H]1CO1)(OC)OC, C7H14O4

Harmonic vibrations (cm^-1): 62, 82, 88, 106, 120, 134, 172, 195, 199, 239, 272, 317, 347, 380, 410, 459, 551, 573, 674, 770, 799, 870, 903, 960, 1031, 1052, 1087, 1102, 1124, 1138, 1161, 1166, 1184, 1188, 1189, 1193, 1204, 1227, 1229, 1272, 1287, 1307, 1346, 1454, 1467, 1469, 1480, 1482, 1498, 1509, 1512, 1520, 1522, 1527, 1536, 3027, 3049, 3051, 3062, 3096, 3108, 3116, 3129, 3130, 3145, 3155, 3155, 3162, 3203
Zero-point energy: 561 kJ/mol
Entropy at 298.15 K (vibrations below 60 cm^-1 counted as 60): 465.8 J/(mol K)
Rotational constants (GHz): 1.618, 0.763, 0.742

COC(C[C@@H]1CO1)(OC)S(C)(=O)=O, C7H14O5S

Harmonic vibrations (cm^-1): 47, 59, 77, 106, 122, 124, 159, 176, 192, 208, 212, 244, 264, 292, 314, 330, 351, 374, 419, 456, 510, 547, 605, 728, 769, 794, 859, 903, 921, 958, 967, 984, 1036, 1072, 1103, 1123, 1160, 1168, 1172, 1188, 1192, 1193, 1206, 1231, 1275, 1287, 1301, 1341, 1349, 1357, 1453, 1456, 1458, 1465, 1483, 1496, 1500, 1507, 1519, 1527, 1535, 3057, 3060, 3064, 3068, 3111, 3130, 3143, 3148, 3160, 3162, 3167, 3169, 3192, 3206
Zero-point energy: 575 kJ/mol
Entropy at 298.15 K (vibrations below 60 cm^-1 counted as 60): 511.5 J/(mol K)
Rotational constants (GHz): 1.117, 0.524, 0.499